# Computed bonds broken and formed (gas phase, 298.15 K, bond dissociation enthalpies in kcal/mol, ±0.5 kcal/mol)

COCC(Cl)CCc1cccs1 + OO (hydrogen peroxide) -> OCCc1cccs1 (2-(2-hydroxyethyl)thiophene) + COCC(O)Cl
Broken: C-C in COCC(Cl)CCc1cccs1 91.0, O-O in OO (hydrogen peroxide) 50.1
Formed: C-O in OCCc1cccs1 (2-(2-hydroxyethyl)thiophene) 95.8, C-O in COCC(O)Cl 97.3
ΔH = 141.1 - 193.1 = -52.0 kcal/mol

COCCCC(Cl)OC(C)=O + N (ammonia) -> COCN + CCC(Cl)OC(C)=O
Broken: C-C in COCCCC(Cl)OC(C)=O 87.5, N-H in N (ammonia) 107.2
Formed: C-N in COCN 87.9, C-H in CCC(Cl)OC(C)=O 102.0
ΔH = 194.7 - 189.9 = 4.8 kcal/mol

COc1ccc(CCC(Cl)N(C)C)cc1 + ClCl (chlorine) -> Cl (hydrogen chloride) + COc1ccc(CCC(Cl)N(C)C)c(Cl)c1
Broken: H-C in COc1ccc(CCC(Cl)N(C)C)cc1 112.4, Cl-Cl in ClCl (chlorine) 57.8
Formed: H-Cl in Cl (hydrogen chloride) 103.0, C-Cl in COc1ccc(CCC(Cl)N(C)C)c(Cl)c1 97.4
ΔH = 170.2 - 200.4 = -30.2 kcal/mol

CP(C)CCC([SiH3])Cl + C (methane) -> CCP(C)C + CC([SiH3])Cl
Broken: C-C in CP(C)CCC([SiH3])Cl 83.0, C-H in C (methane) 104.7
Formed: C-C in CCP(C)C 84.1, C-H in CC([SiH3])Cl 100.1
ΔH = 187.7 - 184.2 = 3.5 kcal/mol

CSC(Cl)CCCC(C)=O + N (ammonia) -> CSC(Cl)CCN + CC(C)=O (acetone)
Broken: C-C in CSC(Cl)CCCC(C)=O 84.6, N-H in N (ammonia) 107.2
Formed: C-N in CSC(Cl)CCN 86.2, C-H in CC(C)=O (acetone) 96.4
ΔH = 191.8 - 182.6 = 9.2 kcal/mol